Tautomeric equilibria, calculated (isolated molecules, 298.15 K, ±0.016 eV)

tautomer A: tautomer B | ΔH (A to B) (eV) | ΔG (A to B) (eV)
- O=[N+]([O-])C1C=CN=C1: O=[N+]([O-])c1cc[nH]c1 | -1.004 | -0.986
- [O-][N+](O)=C1C=CN=C1: O=[N+]([O-])c1cc[nH]c1 | -1.038 | -1.028
- C=C(O)C=CC1CO1: CC(=O)C=CC1CO1 | -0.426 | -0.450
- C[Si](C)(C)C=CN: C[Si](C)(C)CC=N | -0.039 | -0.044
- CC(C)C1=C(N)CCC1: CC(C)C1CCC=C1N | 0.043 | 0.062
- CC(C)C1CCCC1=N: CC(C)C1CCC=C1N | 0.110 | 0.112
- OC1=CC1C1CO1: O=C1CC1C1CO1 | -0.902 | -0.884
- OC1=C(C2CO2)C1: O=C1CC1C1CO1 | -0.926 | -0.893
- NCC(C=C(N)O)CO: NCC(CO)CC(N)=O | -1.112 | -1.075
- N=C(O)CC(CN)CO: NCC(CO)CC(N)=O | -0.491 | -0.517
- N=CCC=CC1CO1: NC=CC=CC1CO1 | -0.210 | -0.196
- CC(C)OC(O)C=O: CC(C)OC(=O)CO | -0.843 | -0.841
- CC(C)OC(O)=CO: CC(C)OC(=O)CO | -1.214 | -1.214
- COCc1ncn[nH]1: COCc1nc[nH]n1 | 0.112 | 0.123
- COCc1nnc[nH]1: COCc1nc[nH]n1 | -0.147 | -0.142
- N#CNC=C(O)O: N#CNCC(=O)O | -1.001 | -1.004
- NCOC(O)=C(O)F: NCOC(=O)C(O)F | -1.397 | -1.416
- NCOC(O)C(=O)F: NCOC(=O)C(O)F | -0.321 | -0.317
- CN=C(O)C[SiH3]: CNC(=O)C[SiH3] | -0.555 | -0.589
- CNC(O)=C[SiH3]: CNC(=O)C[SiH3] | -0.825 | -0.876